Bonds broken and formed, calculated (isolated molecules, 298.15 K, bond dissociation enthalpies in kJ/mol, ±2 kJ/mol):

CC(C)COCC(F)(F)F + [H][H] (hydrogen) -> CC(C)CO + CC(F)(F)F: ΔH -88.7 kJ/mol
  broken: O-C in CC(C)COCC(F)(F)F 356.9, H-H in [H][H] (hydrogen) 435.4
  formed: O-H in CC(C)CO 437.0, C-H in CC(F)(F)F 444.0

CC(C)COCC1CC1 + Cl (hydrogen chloride) -> CC(C)COCC1(Cl)CC1 + [H][H] (hydrogen): ΔH 59.4 kJ/mol
  broken: C-H in CC(C)COCC1CC1 448.2, Cl-H in Cl (hydrogen chloride) 431.1
  formed: C-Cl in CC(C)COCC1(Cl)CC1 384.5, H-H in [H][H] (hydrogen) 435.4

CC(C)COCCN + O (water) -> CC(O)COCCN + C (methane): ΔH 25.1 kJ/mol
  broken: C-C in CC(C)COCCN 375.6, O-H in O (water) 496.4
  formed: C-O in CC(O)COCCN 408.9, C-H in C (methane) 438.0